Computed positions (bohr) and forces (hartree/bohr, ±0.00018), distorted molecules. Atoms in the order of the SMILES, hydrogens last

## N#Cc1ccc([C@H]2C=COC2)cc1

Energy above the relaxed shape: 0.0141 hartree

{"atoms": ["N", "C", "C", "C", "C", "C", "C", "C", "C", "O", "C", "C", "C", "H", "H", "H", "H", "H", "H", "H", "H", "H"],
 "positions": [[9.229, 3.955, -0.88], [7.292, 2.945, -0.74], [4.893, 1.696, -0.568], [4.734, -0.908, -0.93], [2.401, -2.098, -0.764], [0.22, -0.73, -0.229], [-2.313, -2.031, -0.026], [-3.449, -1.758, 2.586], [-5.377, -0.148, 2.452], [-5.91, 0.725, 0.086], [-4.417, -0.793, -1.617], [0.573, 1.771, 0.097], [2.715, 3.095, -0.037], [6.426, -1.977, -1.338], [2.279, -4.119, -1.054], [-2.084, -4.005, -0.573], [-2.703, -2.599, 4.28], [-6.556, 0.605, 3.932], [-3.71, 0.431, -3.105], [-5.658, -2.23, -2.42], [-1.278, 2.958, 0.572], [2.855, 5.112, 0.236]],
 "forces": [[-0.0003, 0.0001, 0.0001], [0.0013, -0.0008, -0.0003], [0.0084, 0.0025, -0.001], [0.0009, 0.0002, 0.0], [0.0013, -0.0093, -0.0017], [0.0141, -0.0418, -0.0085], [-0.0008, 0.0038, 0.0011], [0.0003, -0.0002, -0.0004], [-0.0002, 0.0006, -0.0004], [-0.0002, -0.0007, 0.0002], [0.0002, 0.0002, 0.0004], [-0.1105, 0.0659, 0.0271], [0.0481, 0.0057, -0.0065], [-0.0006, 0.0003, 0.0001], [0.0011, -0.0007, -0.0003], [0.0008, 0.0008, 0.0], [0.0, 0.0001, 0.0], [0.0, 0.0, 0.0], [0.0, 0.0003, -0.0001], [0.0001, 0.0, 0.0], [0.0398, -0.0258, -0.0101], [-0.0038, -0.0012, 0.0005]]}

## C=C[C@H](Cc1ccccc1)S/C=C/CN

Energy above the relaxed shape: 0.0514 hartree

{"atoms": ["C", "C", "C", "C", "C", "C", "C", "C", "C", "C", "S", "C", "C", "C", "N", "H", "H", "H", "H", "H", "H", "H", "H", "H", "H", "H", "H", "H", "H", "H", "H", "H"],
 "positions": [[2.897, -1.713, -1.593], [1.216, -2.099, 0.242], [-0.902, -0.338, 0.84], [-0.91, 0.472, 3.625], [1.409, 1.978, 4.285], [1.564, 4.528, 3.634], [3.728, 5.919, 4.161], [5.774, 4.774, 5.351], [5.636, 2.235, 6.012], [3.487, 1.246, 5.375], [-3.948, -1.854, 0.254], [-3.731, -2.41, -3.003], [-5.708, -2.189, -4.553], [-5.679, -2.854, -7.319], [-3.307, -3.724, -8.396], [4.403, -3.044, -1.954], [2.816, -0.036, -2.762], [1.322, -3.789, 1.401], [-0.784, 1.337, -0.36], [-1.028, -1.212, 4.809], [-2.607, 1.591, 3.975], [-0.025, 5.43, 2.715], [3.816, 7.896, 3.65], [7.456, 5.854, 5.767], [7.216, 1.332, 6.94], [3.368, -1.126, 5.996], [-1.913, -3.073, -3.673], [-7.492, -1.504, -3.808], [-6.3, -1.205, -8.392], [-7.106, -4.304, -7.664], [-2.713, -5.308, -7.505], [-1.941, -2.408, -8.151]],
 "forces": [[-0.0003, 0.0004, 0.0], [0.0004, -0.0007, 0.0006], [0.0012, 0.0007, -0.0004], [0.0052, -0.004, 0.0028], [-0.0575, 0.0617, -0.042], [-0.0125, 0.0121, -0.0086], [0.0005, 0.0018, -0.0005], [0.014, 0.0136, 0.0022], [0.0668, 0.0711, 0.0082], [-0.0157, -0.2206, 0.0557], [-0.0003, 0.0001, 0.0005], [0.0004, 0.0, -0.0006], [0.0, 0.0, 0.0004], [0.0004, 0.0, -0.0002], [0.0002, 0.0005, 0.0003], [-0.0001, 0.0, 0.0], [0.0, -0.0001, 0.0001], [0.0, 0.0004, -0.0002], [-0.0001, -0.0002, 0.0001], [0.0007, -0.0005, 0.0005], [0.0013, 0.0009, 0.0005], [-0.0001, 0.0027, -0.0008], [0.0, -0.0008, 0.0002], [0.0, 0.0025, -0.0007], [-0.0066, -0.0046, -0.0014], [0.003, 0.0635, -0.0168], [-0.0002, 0.0, 0.0002], [0.0001, 0.0, -0.0001], [-0.0001, 0.0001, -0.0001], [-0.0002, -0.0002, 0.0], [0.0001, 0.0, 0.0], [-0.0004, -0.0005, -0.0001]]}

## C=CC[C@H]1COC(=O)[C@H]1CN

Energy above the relaxed shape: 0.0180 hartree

{"atoms": ["C", "C", "C", "C", "C", "O", "C", "O", "C", "C", "N", "H", "H", "H", "H", "H", "H", "H", "H", "H", "H", "H", "H", "H"],
 "positions": [[-2.495, -0.668, 5.841], [-1.888, 1.303, 4.342], [-1.875, 1.065, 1.49], [0.722, 1.455, 0.342], [2.65, -0.486, 1.238], [4.57, -0.68, -0.787], [3.619, 0.279, -2.858], [4.802, 0.29, -4.889], [0.968, 1.41, -2.516], [-0.907, -0.208, -3.929], [-0.728, -2.859, -3.119], [-2.469, -0.291, 7.965], [-2.971, -2.421, 5.118], [-1.321, 3.182, 5.06], [-3.138, 2.472, 0.625], [-2.536, -0.784, 0.878], [1.468, 3.295, 1.012], [3.54, -0.029, 3.002], [1.792, -2.446, 1.365], [0.939, 3.249, -3.27], [-0.626, 0.02, -5.941], [-2.867, 0.38, -3.5], [0.941, -3.62, -3.905], [-2.066, -3.866, -3.867]],
 "forces": [[0.0175, 0.0666, 0.0428], [-0.0013, -0.0093, -0.0091], [-0.0036, 0.004, -0.0032], [0.0135, 0.0132, 0.0172], [-0.0099, -0.0395, -0.0139], [-0.0105, 0.0006, 0.0322], [0.022, 0.0197, -0.0729], [-0.0275, -0.0038, 0.0446], [0.0092, -0.0277, 0.0129], [-0.0209, -0.0096, 0.0048], [0.0601, 0.0082, 0.0009], [-0.0018, -0.0137, -0.0326], [-0.0096, -0.0315, -0.0111], [-0.0054, -0.0144, 0.0013], [0.0006, -0.0019, 0.0051], [-0.0027, -0.0023, 0.004], [-0.0051, -0.0047, -0.0049], [0.0083, 0.0028, 0.0035], [0.0081, 0.0241, 0.0006], [0.0018, 0.0231, -0.0119], [0.0023, 0.0026, -0.0064], [0.0099, 0.0024, -0.0018], [-0.0234, 0.0103, 0.0137], [-0.0316, -0.0192, -0.0157]]}

## OC/C=C\[C@H](O)C(F)(F)F

Energy above the relaxed shape: 0.0098 hartree

{"atoms": ["O", "C", "C", "C", "C", "O", "C", "F", "F", "F", "H", "H", "H", "H", "H", "H", "H"],
 "positions": [[-1.579, -3.452, 0.839], [-2.314, -2.696, -1.572], [-2.138, 0.133, -2.116], [-0.286, 1.622, -1.421], [2.137, 1.106, -0.152], [2.963, -1.392, -0.109], [2.05, 2.196, 2.569], [0.447, 0.918, 4.056], [4.294, 1.806, 3.765], [1.539, 4.596, 2.585], [-2.408, -2.422, 2.124], [-1.253, -3.819, -2.921], [-4.327, -3.209, -1.951], [-3.634, 0.989, -3.131], [-0.447, 3.674, -1.854], [3.694, 2.19, -1.065], [1.613, -2.451, 0.518]],
 "forces": [[0.0017, 0.0026, 0.024], [-0.0363, 0.0106, -0.0257], [0.0039, -0.0336, 0.007], [0.0113, 0.0489, -0.0065], [0.0234, -0.001, 0.0158], [0.0036, 0.0006, -0.0015], [0.0315, -0.0435, 0.0068], [-0.0175, 0.0056, -0.0044], [-0.0037, 0.0124, -0.0135], [-0.0079, 0.0211, 0.0041], [0.0054, -0.0067, -0.0121], [0.0067, 0.0015, 0.0006], [0.0116, 0.0009, 0.0063], [-0.0155, 0.0028, -0.0076], [-0.003, -0.0167, 0.0012], [-0.0129, -0.0048, 0.0031], [-0.0024, -0.0007, 0.0026]]}

## CC(=O)/C=C\OCc1ccc(C#N)cc1

Energy above the relaxed shape: 0.1545 hartree

{"atoms": ["C", "C", "O", "C", "C", "O", "C", "C", "C", "C", "C", "C", "N", "C", "C", "H", "H", "H", "H", "H", "H", "H", "H", "H", "H", "H"],
 "positions": [[-0.38, 7.277, 1.228], [-2.754, 6.479, 0.437], [-4.296, 8.231, -0.519], [-3.884, 4.036, 0.795], [-2.728, 1.835, 1.346], [-0.261, 2.029, 2.332], [0.808, -0.427, 3.228], [1.03, -2.207, 0.893], [1.474, -1.148, -1.391], [1.688, -2.884, -3.588], [1.635, -5.71, -3.012], [2.518, -6.908, -5.302], [3.144, -8.203, -6.878], [1.396, -6.587, -0.605], [1.128, -4.737, 1.232], [1.013, 6.172, 0.172], [0.458, 9.014, 0.888], [0.279, 6.91, 3.171], [-5.845, 3.594, 0.189], [-3.744, 0.141, 1.651], [-0.873, -1.708, 4.361], [2.24, -0.026, 4.154], [1.517, 0.826, -1.833], [2.42, -2.031, -5.36], [1.436, -8.454, -0.474], [0.577, -5.643, 2.97]],
 "forces": [[0.0984, -0.0333, 0.0293], [-0.1361, 0.0919, -0.0412], [0.0573, -0.0693, 0.0297], [-0.0182, -0.0454, -0.0221], [0.044, 0.0454, 0.0394], [-0.0091, -0.0468, 0.006], [-0.2225, -0.0668, -0.1064], [0.0243, 0.0422, 0.0411], [-0.0001, -0.0435, -0.0959], [0.0091, -0.0068, 0.0735], [0.029, 0.1066, -0.0757], [-0.0361, 0.0085, 0.0769], [0.0247, -0.0371, -0.0607], [0.001, 0.0825, -0.0328], [-0.0232, -0.0612, 0.0236], [0.0019, -0.0133, 0.0003], [-0.0163, 0.0488, -0.0149], [-0.0172, -0.0095, -0.0029], [0.0139, 0.0223, 0.0025], [-0.0034, -0.0188, -0.0031], [0.0484, 0.0468, -0.0134], [0.1373, 0.0327, 0.0883], [0.0017, 0.0073, 0.0074], [-0.0144, -0.017, 0.0093], [0.0, -0.078, 0.0261], [0.0053, 0.0121, 0.0159]]}

## FC(F)/C=C\C=C\Cl

Energy above the relaxed shape: 0.1942 hartree

{"atoms": ["F", "C", "F", "C", "C", "C", "C", "Cl", "H", "H", "H", "H", "H"],
 "positions": [[-0.606, -5.152, 2.2], [-1.809, -3.4, 0.979], [-3.624, -4.281, -0.593], [0.152, -1.972, -0.839], [0.964, -0.156, -1.122], [0.414, 2.199, 0.168], [1.24, 4.422, -0.12], [0.452, 7.019, 1.653], [-2.568, -1.888, 1.904], [0.898, -3.671, -2.167], [2.408, 0.393, -2.403], [-1.185, 1.966, 1.796], [2.959, 4.88, -1.254]],
 "forces": [[-0.0003, -0.0224, 0.018], [0.0407, 0.0606, -0.0907], [-0.0013, -0.0182, 0.0064], [-0.2426, -0.6861, 0.0553], [0.2597, 0.6133, -0.0779], [-0.1044, -0.0702, 0.0858], [0.0725, 0.0755, -0.0235], [-0.0074, 0.0013, 0.0037], [-0.0298, 0.0213, 0.0553], [-0.0165, 0.0343, 0.0287], [0.0144, -0.0128, -0.0232], [0.0361, 0.0097, -0.0393], [-0.021, -0.0064, 0.0013]]}

## CC(=O)O/C=C/[S@](C)=O

Energy above the relaxed shape: 0.0386 hartree

{"atoms": ["C", "C", "O", "O", "C", "C", "S", "C", "O", "H", "H", "H", "H", "H", "H", "H", "H"],
 "positions": [[5.235, -3.155, 3.02], [4.152, -0.9, 1.456], [5.248, 0.702, 0.361], [1.445, -1.105, 1.627], [0.266, 0.844, 0.459], [-2.117, 0.884, 0.405], [-3.864, 3.177, -1.167], [-5.503, 1.217, -3.312], [-2.05, 4.646, -2.582], [7.221, -2.948, 3.023], [4.732, -4.846, 2.309], [4.829, -2.868, 4.947], [1.347, 2.219, -0.734], [-3.345, -0.69, 1.46], [-6.656, 0.049, -2.292], [-6.742, 2.44, -4.528], [-4.012, 0.18, -4.455]],
 "forces": [[0.0156, 0.0841, -0.0087], [-0.0219, -0.0467, 0.0325], [0.0025, 0.007, -0.0048], [0.0468, 0.0116, -0.0024], [0.0748, 0.0161, -0.0312], [-0.1263, -0.0522, 0.0299], [-0.0216, 0.006, 0.0265], [0.0335, 0.0207, -0.053], [0.0254, 0.0239, -0.0242], [0.0242, -0.0007, -0.0102], [-0.0229, -0.0557, -0.0203], [-0.0203, -0.002, 0.0219], [-0.0044, -0.0147, 0.0196], [0.0291, 0.038, -0.0231], [-0.0285, -0.0365, 0.0256], [0.0171, -0.0095, 0.0109], [-0.023, 0.0109, 0.011]]}

## C=C[C@H](Cl)OC(=O)CC(C)(C)C

Energy above the relaxed shape: 0.0723 hartree

{"atoms": ["C", "C", "C", "Cl", "O", "C", "O", "C", "C", "C", "C", "C", "H", "H", "H", "H", "H", "H", "H", "H", "H", "H", "H", "H", "H", "H", "H"],
 "positions": [[-0.635, 8.291, 3.799], [0.295, 5.958, 3.716], [-1.264, 3.767, 2.914], [-1.625, 1.609, 5.515], [-0.011, 2.517, 0.928], [-1.061, 1.119, -0.669], [-3.768, 1.01, -0.406], [0.037, -0.286, -2.552], [0.594, -3.051, -1.8], [-1.857, -4.555, -1.583], [2.229, -4.184, -3.889], [2.028, -3.151, 0.702], [-2.575, 8.676, 3.283], [0.516, 9.868, 4.392], [2.228, 5.542, 4.236], [-3.166, 4.287, 2.35], [-1.029, -0.272, -4.315], [1.813, 0.717, -2.828], [-3.08, -3.811, -0.104], [-1.43, -6.521, -1.14], [-2.91, -4.51, -3.356], [1.258, -4.12, -5.706], [4.009, -3.162, -4.072], [2.663, -6.154, -3.466], [2.524, -5.1, 1.144], [3.768, -2.049, 0.604], [0.896, -2.417, 2.259]],
 "forces": [[-0.001, -0.0002, -0.0003], [0.0035, -0.002, -0.002], [-0.0147, -0.0006, 0.0057], [0.0014, 0.0017, -0.0045], [0.0764, 0.0296, 0.0262], [-0.2726, 0.0055, 0.0461], [0.1367, -0.0002, -0.0194], [0.0581, -0.0239, -0.0447], [0.0021, -0.0067, 0.0012], [-0.0018, 0.001, 0.0007], [0.0006, 0.0003, -0.0002], [0.0001, 0.0007, -0.0003], [0.0001, 0.0, -0.0002], [-0.0001, -0.0004, 0.0003], [0.0002, 0.0004, 0.0002], [0.0011, -0.0024, -0.0026], [-0.0032, 0.0038, 0.0066], [0.0116, -0.0074, -0.012], [0.0004, 0.0012, -0.0011], [0.0011, -0.0003, -0.0003], [0.0003, 0.0002, 0.0005], [-0.0001, 0.0, -0.0001], [0.0001, 0.0, -0.0001], [-0.0004, 0.0002, 0.0], [0.0, 0.0, 0.0], [0.0005, -0.0001, 0.0], [-0.0004, -0.0004, 0.0002]]}